## Calculated loss of water by substituent (gas phase, 298.15 K, ±0.8 kcal/mol)

substituent,molecule,product,reaction enthalpy (kcal/mol)
4-fluorophenyl,CC#CC(O)(O)Cc1ccc(F)cc1,CC#CC(O)=Cc1ccc(F)cc1 + O,9.3
4-(trifluoromethyl)phenyl,CC#CC(O)(O)Cc1ccc(C(F)(F)F)cc1,CC#CC(O)=Cc1ccc(C(F)(F)F)cc1 + O,8.9
H,CC#CC(C)(O)O,C=C(O)C#CC + O,12.9
methylthio,CC#CC(O)(O)CSC,CC#CC(O)=CSC + O,12.9
fluoromethyl,CC#CC(O)(O)CCF,CC#CC(O)=CCF + O,12.9